## Vibrations (computed, isolated molecules, harmonic)

### CC(=O)CNc1cccc(C(C)(C)C)c1, C13H19NO

Frequencies (harmonic, cm-1): 30, 40, 57, 80, 86, 124, 154, 192, 230, 232, 250, 272, 280, 323, 334, 348, 351, 389, 431, 469, 478, 501, 533, 541, 607, 640, 644, 714, 718, 789, 830, 867, 877, 882, 888, 930, 946, 956, 961, 981, 988, 1010, 1047, 1054, 1091, 1116, 1143, 1179, 1194, 1213, 1245, 1246, 1251, 1277, 1307, 1351, 1363, 1370, 1399, 1400, 1403, 1429, 1447, 1474, 1486, 1487, 1490, 1494, 1497, 1507, 1512, 1525, 1529, 1544, 1636, 1659, 1781, 2954, 3024, 3028, 3028, 3033, 3047, 3102, 3103, 3109, 3110, 3116, 3118, 3119, 3168, 3178, 3188, 3195, 3204, 3578
Zero-point energy: 185.1 kcal/mol
Entropy at 298.15 K (vibrations below 60 cm^-1 counted as 60): 529.2 J/(mol K)
Rotational constants (GHz): 1.358, 0.253, 0.225

### CC(=O)CNc1cccc(C(C)C)c1, C12H17NO

Frequencies (harmonic, cm-1): 26, 42, 58, 82, 98, 123, 154, 193, 229, 234, 250, 258, 278, 324, 340, 431, 467, 474, 493, 540, 577, 613, 640, 645, 713, 743, 789, 851, 874, 878, 885, 891, 932, 952, 973, 981, 992, 1010, 1069, 1090, 1120, 1140, 1173, 1180, 1190, 1210, 1233, 1251, 1293, 1334, 1351, 1353, 1368, 1380, 1401, 1403, 1420, 1456, 1474, 1486, 1493, 1496, 1497, 1508, 1514, 1532, 1546, 1637, 1661, 1781, 2955, 3023, 3031, 3033, 3034, 3046, 3105, 3110, 3115, 3118, 3118, 3155, 3167, 3176, 3190, 3202, 3575
Zero-point energy: 167.6 kcal/mol
Entropy at 298.15 K (vibrations below 60 cm^-1 counted as 60): 510.4 J/(mol K)
Rotational constants (GHz): 1.705, 0.272, 0.249

### CC(=O)CNc1cccc(C=O)c1, C10H11NO2

Frequencies (harmonic, cm-1): 45, 51, 77, 92, 116, 152, 175, 216, 259, 267, 322, 438, 448, 459, 485, 535, 571, 599, 629, 660, 697, 775, 794, 860, 875, 895, 898, 972, 988, 1002, 1019, 1024, 1091, 1103, 1163, 1180, 1204, 1218, 1254, 1292, 1314, 1370, 1381, 1406, 1420, 1472, 1476, 1486, 1496, 1513, 1549, 1637, 1657, 1750, 1781, 2933, 2966, 3029, 3047, 3118, 3167, 3174, 3184, 3203, 3204, 3580
Zero-point energy: 120.4 kcal/mol
Entropy at 298.15 K (vibrations below 60 cm^-1 counted as 60): 470.0 J/(mol K)
Rotational constants (GHz): 1.433, 0.401, 0.316